Computed conformers (gas phase, atoms numbered as in the SMILES, hydrogens last, machine-learned potential, ±0.4 kJ/mol)

CN(C[C@@H]1OCCCC[C@@H]1N)c1ccccc1

| conformer | shape | relative energy (kJ/mol) |
| --- | --- | --- |
| 1 | C1-N2-C3-C4 87°; N2-C3-C4-O5 -64°; C9-C10-N11-H33 161°; C1-N2-C12-C13 8° | 0.0 |
| 2 | C1-N2-C3-C4 -77°; N2-C3-C4-O5 68°; C9-C10-N11-H33 58°; C1-N2-C12-C13 3° | 14.8 |
| 3 | C1-N2-C3-C4 81°; N2-C3-C4-O5 -70°; C9-C10-N11-H33 57°; C1-N2-C12-C13 -173° | 18.0 |
| 4 | C1-N2-C3-C4 80°; N2-C3-C4-O5 -74°; C9-C10-N11-H33 169°; C1-N2-C12-C13 -172° | 19.4 |
| 5 | C1-N2-C3-C4 83°; N2-C3-C4-O5 -69°; C9-C10-N11-H33 -178°; C1-N2-C12-C13 -174° | 22.5 |

CN(C[C@@H]1OCCCC[C@H]1N)c1ccccc1

| conformer | shape | relative energy (kJ/mol) |
| --- | --- | --- |
| 1 | C1-N2-C3-C4 -96°; N2-C3-C4-O5 -73°; C9-C10-N11-H33 -64°; C1-N2-C12-C13 0° | 0.0 |
| 2 | C1-N2-C3-C4 86°; N2-C3-C4-O5 -66°; C9-C10-N11-H33 67°; C1-N2-C12-C13 -174° | 0.7 |
| 3 | C1-N2-C3-C4 106°; N2-C3-C4-O5 76°; C9-C10-N11-H33 -60°; C1-N2-C12-C13 178° | 5.1 |
| 4 | C1-N2-C3-C4 85°; N2-C3-C4-O5 -59°; C9-C10-N11-H33 -54°; C1-N2-C12-C13 12° | 7.9 |
| 5 | C1-N2-C3-C4 103°; N2-C3-C4-O5 69°; C9-C10-N11-H33 -59°; C1-N2-C12-C13 -5° | 8.1 |